**Effects of one substituent (computed, gas phase, 298.15 K, machine-learned potential, ±0.5 kcal/mol)**

**Addition of methanol to the carbonyl group with CO**

substituent: molecule; product; reaction enthalpy (kcal/mol)
H: O=C(O)CC(=O)CO; COC(O)(CO)CC(=O)O; -11.9
4-(trifluoromethyl)phenyl: O=C(O)CC(=O)C(O)c1ccc(C(F)(F)F)cc1; COC(O)(CC(=O)O)C(O)c1ccc(C(F)(F)F)cc1; -11.4
phenoxy: O=C(O)CC(=O)C(O)Oc1ccccc1; COC(O)(CC(=O)O)C(O)Oc1ccccc1; -11.0
difluoromethyl: O=C(O)CC(=O)C(O)C(F)F; COC(O)(CC(=O)O)C(O)C(F)F; -10.9
chloro: O=C(O)CC(=O)C(O)Cl; COC(O)(CC(=O)O)C(O)Cl; -9.7
carboxymethyl: O=C(O)CC(=O)C(O)CC(=O)O; COC(O)(CC(=O)O)C(O)CC(=O)O; -9.3

**Deprotonation enthalpy**

substituent: molecule; product; deprotonation enthalpy (kcal/mol)
carbamoyl: NC(=O)C(O)C(=O)OCC(=O)O; NC(=O)C(O)C(=O)O[CH-]C(=O)O; 347.8
mercapto: O=C(O)COC(=O)C(O)S; O=C(O)[CH-]OC(=O)C(O)S; 352.5
trifluoromethyl: O=C(O)COC(=O)C(O)C(F)(F)F; O=C(O)[CH-]OC(=O)C(O)C(F)(F)F; 353.0
acetoxy: CC(=O)OC(O)C(=O)OCC(=O)O; CC(=O)OC(O)C(=O)O[CH-]C(=O)O; 353.0
bromo: O=C(O)COC(=O)C(O)Br; O=C(O)[CH-]OC(=O)C(O)Br; 353.5
chloro: O=C(O)COC(=O)C(O)Cl; O=C(O)[CH-]OC(=O)C(O)Cl; 353.5
amino: NC(O)C(=O)OCC(=O)O; NC(O)C(=O)O[CH-]C(=O)O; 354.0
formyl: O=CC(O)C(=O)OCC(=O)O; O=CC(O)C(=O)O[CH-]C(=O)O; 354.6
methoxycarbonyl: COC(=O)C(O)C(=O)OCC(=O)O; COC(=O)C(O)C(=O)O[CH-]C(=O)O; 354.7
aminomethyl: NCC(O)C(=O)OCC(=O)O; NCC(O)C(=O)O[CH-]C(=O)O; 354.7
phenyl: O=C(O)COC(=O)C(O)c1ccccc1; O=C(O)[CH-]OC(=O)C(O)c1ccccc1; 354.9
H: O=C(O)COC(=O)CO; O=C(O)[CH-]OC(=O)CO; 355.2
vinyl: C=CC(O)C(=O)OCC(=O)O; C=CC(O)C(=O)O[CH-]C(=O)O; 356.2
ethynyl: C#CC(O)C(=O)OCC(=O)O; C#CC(O)C(=O)O[CH-]C(=O)O; 356.5
fluoro: O=C(O)COC(=O)C(O)F; O=C(O)[CH-]OC(=O)C(O)F; 356.6
tert-butyl: CC(C)(C)C(O)C(=O)OCC(=O)O; CC(C)(C)C(O)C(=O)O[CH-]C(=O)O; 356.7
dimethylamino: CN(C)C(O)C(=O)OCC(=O)O; CN(C)C(O)C(=O)O[CH-]C(=O)O; 356.7
methoxy: COC(O)C(=O)OCC(=O)O; COC(O)C(=O)O[CH-]C(=O)O; 357.0
cyclopropyl: O=C(O)COC(=O)C(O)C1CC1; O=C(O)[CH-]OC(=O)C(O)C1CC1; 357.5
isopropyl: CC(C)C(O)C(=O)OCC(=O)O; CC(C)C(O)C(=O)O[CH-]C(=O)O; 358.4

chloro: NC(C(=O)NCCl)c1cccs1; N[C-](C(=O)NCCl)c1cccs1; 348.4
phenoxy: NC(C(=O)NCOc1ccccc1)c1cccs1; N[C-](C(=O)NCOc1ccccc1)c1cccs1; 350.9
dimethylamino: CN(C)CNC(=O)C(N)c1cccs1; CN(C)CNC(=O)[C-](N)c1cccs1; 353.3
H: CNC(=O)C(N)c1cccs1; CNC(=O)[C-](N)c1cccs1; 357.5
tert-butyl: CC(C)(C)CNC(=O)C(N)c1cccs1; CC(C)(C)CNC(=O)[C-](N)c1cccs1; 357.7
isopropenyl: C=C(C)CNC(=O)C(N)c1cccs1; C=C(C)CNC(=O)[C-](N)c1cccs1; 357.9